## Conformers (calculated, gas phase, atoms numbered as in the SMILES, hydrogens last, machine-learned potential, ±0.004 eV)

### O=S(=O)(NCBr)c1cccc(CO)c1

conformer: shape, ΔE (eV)
- 1: O1-S2-N4-C5 -45°; S2-N4-C5-Br6 -87°; O1-S2-C7-C8 13°; C10-C11-C12-O13 -45°; C11-C12-O13-H23 -61°, 0.000
- 2: O1-S2-N4-C5 -172°; S2-N4-C5-Br6 -86°; O1-S2-C7-C8 150°; C10-C11-C12-O13 -6°; C11-C12-O13-H23 178°, 0.026
- 3: O1-S2-N4-C5 175°; S2-N4-C5-Br6 87°; O1-S2-C7-C8 -148°; C10-C11-C12-O13 11°; C11-C12-O13-H23 -177°, 0.027
- 4: O1-S2-N4-C5 -46°; S2-N4-C5-Br6 -89°; O1-S2-C7-C8 -165°; C10-C11-C12-O13 -172°; C11-C12-O13-H23 -175°, 0.032
- 5: O1-S2-N4-C5 -45°; S2-N4-C5-Br6 147°; O1-S2-C7-C8 -151°; C10-C11-C12-O13 -156°; C11-C12-O13-H23 -171°, 0.168

### COc1cccc(C(=O)Oc2ccns2)c1

- 1: C1-O2-C3-C4 -180°; C6-C7-C8-O9 180°; C7-C8-O10-C11 -179°; C8-O10-C11-C12 -180°, 0.000
- 2: C1-O2-C3-C4 179°; C6-C7-C8-O9 1°; C7-C8-O10-C11 179°; C8-O10-C11-C12 -179°, 0.018
- 3: C1-O2-C3-C4 0°; C6-C7-C8-O9 -1°; C7-C8-O10-C11 -179°; C8-O10-C11-C12 179°, 0.030
- 4: C1-O2-C3-C4 180°; C6-C7-C8-O9 180°; C7-C8-O10-C11 180°; C8-O10-C11-C12 0°, 0.122

### N#CCC(=O)NCO

- 1: C2-C3-C4-O5 -178°; C3-C4-N6-C7 -177°; C4-N6-C7-O8 65°; N6-C7-O8-H14 -69°, 0.000
- 2: C2-C3-C4-O5 -123°; C3-C4-N6-C7 -7°; C4-N6-C7-O8 -96°; N6-C7-O8-H14 78°; hydrogen bond O8-H···N1 2.26 Å, 0.153
- 3: C2-C3-C4-O5 113°; C3-C4-N6-C7 -10°; C4-N6-C7-O8 -67°; N6-C7-O8-H14 -67°, 0.216

### CS[C@H]1CCC[C@@H](S)O1

- 1: C1-S2-C3-C4 177°; C6-C7-S8-H21 53°; S2 on C3 equatorial; S8 on C7 equatorial, 0.000
- 2: C1-S2-C3-C4 -63°; C6-C7-S8-H21 -175°; S2 on C3 equatorial; S8 on C7 equatorial, 0.040
- 3: C1-S2-C3-C4 175°; C6-C7-S8-H21 -61°; S2 on C3 equatorial; S8 on C7 equatorial, 0.083
- 4: C1-S2-C3-C4 -62°; C6-C7-S8-H21 -52°; S2 on C3 equatorial; S8 on C7 equatorial, 0.126
- 5: C1-S2-C3-C4 73°; C6-C7-S8-H21 52°; S2 on C3 equatorial; S8 on C7 equatorial, 0.143

### O=C(Nc1cnc2ccccc2c1)Nc1ccccn1

- 1: O1-C2-N3-C4 0°; C2-N3-C4-C5 180°; O1-C2-N14-C15 180°; C2-N14-C15-C16 -180°; hydrogen bond N3-H···N20 1.86 Å, 0.000
- 2: O1-C2-N3-C4 0°; C2-N3-C4-C5 0°; O1-C2-N14-C15 180°; C2-N14-C15-C16 180°; hydrogen bond N3-H···N20 1.86 Å, 0.082
- 3: O1-C2-N3-C4 -1°; C2-N3-C4-C5 178°; O1-C2-N14-C15 0°; C2-N14-C15-C16 -3°, 0.184
- 4: O1-C2-N3-C4 174°; C2-N3-C4-C5 140°; O1-C2-N14-C15 -3°; C2-N14-C15-C16 -4°, 0.230
- 5: O1-C2-N3-C4 -1°; C2-N3-C4-C5 -5°; O1-C2-N14-C15 1°; C2-N14-C15-C16 -4°, 0.264

### CN(c1ccc2ncnnc2c1F)[C@](C)(N)OCCl

- 1: C1-N2-C3-C4 -91°; C1-N2-C14-C15 178°; N2-C14-N16-H29 179°; N2-C14-O17-C18 -59°; C14-O17-C18-Cl19 -95°, 0.000
- 2: C1-N2-C3-C4 -55°; C1-N2-C14-C15 169°; N2-C14-N16-H29 173°; N2-C14-O17-C18 -52°; C14-O17-C18-Cl19 109°, 0.036
- 3: C1-N2-C3-C4 -46°; C1-N2-C14-C15 -54°; N2-C14-N16-H29 -57°; N2-C14-O17-C18 152°; C14-O17-C18-Cl19 -93°, 0.039
- 4: C1-N2-C3-C4 132°; C1-N2-C14-C15 -179°; N2-C14-N16-H29 177°; N2-C14-O17-C18 -58°; C14-O17-C18-Cl19 -94°, 0.073
- 5: C1-N2-C3-C4 -132°; C1-N2-C14-C15 -68°; N2-C14-N16-H29 -43°; N2-C14-O17-C18 -178°; C14-O17-C18-Cl19 95°, 0.121